Conformers, calculated (gas phase, atoms numbered as in the SMILES, hydrogens last, machine-learned potential, ±0.4 kJ/mol):

COC(=O)CCCCC#N:

conformer,shape,relative energy (kJ/mol)
1,C1-O2-C3-O4 1°; O2-C3-C5-C6 -173°; C3-C5-C6-C7 69°; C5-C6-C7-C8 -178°; C6-C7-C8-C9 -62°,0.00
2,C1-O2-C3-O4 5°; O2-C3-C5-C6 170°; C3-C5-C6-C7 -83°; C5-C6-C7-C8 64°; C6-C7-C8-C9 -78°,1.81
3,C1-O2-C3-O4 -1°; O2-C3-C5-C6 169°; C3-C5-C6-C7 -70°; C5-C6-C7-C8 177°; C6-C7-C8-C9 177°,2.41
4,C1-O2-C3-O4 4°; O2-C3-C5-C6 70°; C3-C5-C6-C7 81°; C5-C6-C7-C8 -60°; C6-C7-C8-C9 -54°,2.90
5,C1-O2-C3-O4 0°; O2-C3-C5-C6 179°; C3-C5-C6-C7 -180°; C5-C6-C7-C8 -180°; C6-C7-C8-C9 -180°,4.16

CC(=O)N(CN[C@H]1CN1)C(=O)C1CCNCC1:

conformer,shape,relative energy (kJ/mol)
1,C1-C2-N4-C5 -170°; C2-N4-C5-N6 -77°; N4-C5-N6-C7 -166°; C5-N6-C7-C8 -141°; C2-N4-C10-O11 5°; C10 on C12 equatorial,0.00
2,C1-C2-N4-C5 9°; C2-N4-C5-N6 -96°; N4-C5-N6-C7 175°; C5-N6-C7-C8 -158°; C2-N4-C10-O11 176°; C10 on C12 axial,5.49
3,C1-C2-N4-C5 -176°; C2-N4-C5-N6 70°; N4-C5-N6-C7 173°; C5-N6-C7-C8 -159°; C2-N4-C10-O11 14°; C10 on C12 axial; hydrogen bond N6-H···O3 2.24 Å,6.21
4,C1-C2-N4-C5 14°; C2-N4-C5-N6 -116°; N4-C5-N6-C7 60°; C5-N6-C7-C8 84°; C2-N4-C10-O11 -173°; hydrogen bond N6-H···O11 2.29 Å,19.53
5,C1-C2-N4-C5 170°; C2-N4-C5-N6 -56°; N4-C5-N6-C7 -63°; C5-N6-C7-C8 -147°; C2-N4-C10-O11 -14°; hydrogen bond N6-H···O3 2.18 Å,24.51